Proton affinities, computed (gas phase, 298.15 K, machine-learned potential, ±2 kJ/mol):

N#CC(N)(CO)C(F)(F)F

ion formed,atom,proton affinity (kJ/mol)
N#CC([NH3+])(CO)C(F)(F)F,N,820.5
[NH+]#CC(N)(CO)C(F)(F)F,N,772.9

C=CC(CO)SC#N

ion formed,atom,proton affinity (kJ/mol)
C=CC(CO)SC#[NH+],N,827.6
C=CC(C[OH2+])SC#N,O,783.3
C=CC(CO)[SH+]C#N,S,737.2

CCOC(=O)COC

ion formed,atom,proton affinity (kJ/mol)
CCOC(=[OH+])COC,O,863.7
CCOC(=O)C[OH+]C,O,836.2
CC[OH+]C(=O)COC,O,788.3

O=Cc1ccc(O)cn1

ion formed,atom,proton affinity (kJ/mol)
O=Cc1ccc(O)c[nH+]1,N,911.4
Oc1ccc(C=[OH+])nc1,O,859.9
O=Cc1ccc([OH2+])cn1,O,688.0

FC(F)N1CCCC1

ion formed,atom,proton affinity (kJ/mol)
FC(F)[NH+]1CCCC1,N,891.5

CC(C)(C)c1cnc(C2CC2)cn1

ion formed,atom,proton affinity (kJ/mol)
CC(C)(C)c1cnc(C2CC2)c[nH+]1,N,933.3
CC(C)(C)c1c[nH+]c(C2CC2)cn1,N,928.8

CC(C)ON=CC1(C(N)=O)CCC(F)CO1

ion formed,atom,proton affinity (kJ/mol)
CC(C)ON=CC1(C(N)=[OH+])CCC(F)CO1,O,921.9
CC(C)ON=CC1(C(N)=O)CCC(F)C[OH+]1,O,837.1